## Cup cut from germanium, Ge61H76, heated, 1.5 ps at each temperature, computed

| temperature (K) | bonds left from before heating | pieces | outcome |
| --- | --- | --- | --- |
| 300 | 100% | 1 | holds its shape |
| 700 | 100% | 1 | holds its shape |
| 1100 | 100% | 1 | holds its shape |
| 1600 | 99% | 1 | holds its shape |
| 2200 | 97% | 1 | holds its shape |


## Octopus cut from silicon, H40Si36, heated, 1.5 ps at each temperature

temperature (K),bonds left from before heating,pieces,outcome
300,100%,1,holds its shape
700,100%,1,holds its shape
1100,100%,1,holds its shape
1600,100%,1,holds its shape
2200,99%,1,holds its shape


## Rocket cut from potassium bromide, K21Br21, heated, 1.5 ps at each temperature

| temperature (K) | bonds left from before heating | pieces | outcome |
| --- | --- | --- | --- |
| 300 | 98% | 1 | bends but holds |
| 700 | 93% | 1 | bends but holds |
| 1100 | 83% | 1 | rearranges |
| 1600 | 65% | 1 | loses its order and draws into a ball |
| 2200 | 46% | 1 | loses its order |

Relaxed (Å):
K -2.88 -3.86 5.30
Br -2.96 -3.51 2.10
K -2.74 -3.22 -1.02
Br -2.85 -3.06 -4.14
K -3.13 -0.01 -3.90
Br -2.54 0.06 -0.82
K -3.17 -0.32 2.36
Br -3.34 -0.73 5.50
K -2.65 -0.45 8.76
Br -3.54 2.56 9.13
Br -2.85 2.79 2.95
Br 1.79 2.50 -1.11
K -2.81 2.42 6.06
K 0.28 -2.85 -4.42
Br 0.46 -3.67 -1.29
K 0.23 -3.88 1.91
Br 0.13 -4.88 4.84
K 0.12 -6.02 7.85
Br -1.19 -6.60 10.52
K -0.04 -3.81 10.90
Br -0.14 0.29 -4.52
K 0.62 -0.46 -1.35
Br 0.36 -0.55 1.99
K -0.10 -1.16 5.26
Br -1.12 -3.01 7.89
K -0.66 2.41 10.21
Br -0.26 -0.57 11.10
K -0.74 2.35 0.80
Br 3.25 -1.65 -3.49
K 3.58 -3.26 -0.72
Br 3.44 -3.93 2.31
K 3.16 -4.17 5.59
Br 2.59 -4.25 8.76
K 2.65 1.58 -4.09
Br 5.22 -0.50 0.03
K 3.50 -0.81 2.71
Br 3.08 -1.05 5.74
K 1.67 -1.20 8.59
Br -0.05 1.28 7.34
K 6.15 -0.61 -2.98
K 4.83 2.58 -0.58
Br 5.66 2.34 -3.54